## Isomers of C12H26BN4O5PS (calculated, gas phase, 298.15 K, ±1.4 kJ/mol)

isomer	enthalpy above the lowest of these (kJ/mol)
CC(=O)N(B(O)O)[C@]1(P(C)C)NCC[C@]2(S(C)(=O)=O)CNCN[C@H]21	28
CC(=O)N(B(O)O)[C@]1(P(C)C)NCC[C@@]2(S(C)(=O)=O)CNCN[C@H]21	0
CC(=O)N(B(O)O)[C@]1(P(C)C)NCC[C@]2(S(C)(=O)=O)CNCN[C@@H]21	6
CC(=O)N(B(O)O)[C@]1(P(C)C)NCC[C@@]2(S(C)(=O)=O)CNCN[C@@H]21	22